# Calculated geometry of CN(c1nnon1)[C@H]1C[C@@H](Cl)[C@H]1O[C@@H]1CCCSC1, C11H17ClN4O2S (gas phase, Å, at the energy minimum)

Rotational constants (GHz): 0.371, 0.254, 0.173

36
CN(c1nnon1)[C@H]1C[C@@H](Cl)[C@H]1O[C@@H]1CCCSC1 C11H17ClN4O2S
H -1.7212 2.6190 1.9515
H 0.1579 0.5627 3.1952
H 0.9028 -1.4746 2.0720
H 0.5010 2.0072 -0.8663
C -1.5256 -0.0069 1.9231
H -1.3934 1.0745 3.9130
C 0.7405 0.6808 -3.3217
C 0.7948 0.9557 -0.7996
H 0.5301 -0.8778 -1.8430
H -0.0289 -1.6910 3.5736
H 0.4273 1.7168 -3.4657
H -2.6104 0.1039 1.9378
H 0.2913 0.0895 -4.1225
H 2.6184 -0.1596 -0.6109
C 0.0074 -1.9160 2.5114
N -2.4780 -1.5291 -0.1116
N -1.2051 -1.4158 1.8770
C 2.2556 0.6008 -3.4286
S 3.0823 1.6091 -2.1780
N -1.3222 -3.3542 0.4470
C -0.9373 0.9144 0.8191
H -0.8537 0.1961 -1.9466
C 2.3055 0.8806 -0.7221
H 2.5932 -0.4332 -3.3315
O 0.2993 0.3987 0.4253
O -2.6806 -2.5585 -1.0024
C -0.8321 1.9950 1.9263
H 2.6051 0.9786 -4.3884
H 0.0392 -2.9931 2.3888
C -1.6554 -2.0464 0.7667
Cl 0.5691 3.0715 1.9021
N -1.9405 -3.6429 -0.6080
H -1.5743 1.1462 -0.0336
H 2.6597 1.4447 0.1391
C 0.2371 0.1685 -1.9754
C -0.8588 0.8852 2.9869